# Enthalpies of homolysis, computed (isolated molecules, 298.15 K, machine-learned potential, ±0.02 eV)

## C=CC(=S)CBr

bond: radicals formed | enthalpy of homolysis (eV)
C-Br: [CH2]C(=S)C=C + bromine atom, [Br] | 2.231
C-C: C=C[C]=S + [CH2]Br | 3.408
C-H: C=CC(=S)[CH]Br + hydrogen atom, [H] | 3.504
C-H: C=[C]C(=S)CBr + hydrogen atom, [H] | 4.105
C-C: vinyl radical, [CH]=C + S=[C]CBr | 4.312
C-H: [CH]=CC(=S)CBr + hydrogen atom, [H] | 4.822

## CC(=O)c1ccc(-c2ccccc2)nn1

C-C: methyl radical, [CH3] + O=[C]c1ccc(-c2ccccc2)nn1 | 3.884
C-H: [CH2]C(=O)c1ccc(-c2ccccc2)nn1 + hydrogen atom, [H] | 4.142
C-C: acetyl radical, C[C]=O + [c]1ccc(-c2ccccc2)nn1 | 4.160
C-H: CC(=O)c1c[c]c(-c2ccccc2)nn1 + hydrogen atom, [H] | 4.775
C-H: CC(=O)c1ccc(-c2[c]cccc2)nn1 + hydrogen atom, [H] | 4.835
C-H: CC(=O)c1ccc(-c2c[c]ccc2)nn1 + hydrogen atom, [H] | 4.892
C-H: CC(=O)c1ccc(-c2cc[c]cc2)nn1 + hydrogen atom, [H] | 4.898
C-H: CC(=O)c1[c]cc(-c2ccccc2)nn1 + hydrogen atom, [H] | 4.925
C-C: CC(=O)c1cc[c]nn1 + phenyl radical, [c]1ccccc1 | 5.044

## C[Si](C)(C)Cc1nnns1

C-Si: C[Si](C)C + [CH2]c1nnns1 | 3.670
C-H: C[Si](C)(C)[CH]c1nnns1 + hydrogen atom, [H] | 3.973
C-Si: methyl radical, [CH3] + C[Si](C)Cc1nnns1 | 4.035
C-H: [CH2][Si](C)(C)Cc1nnns1 + hydrogen atom, [H] | 4.391
C-C: [CH2][Si](C)(C)C + [c]1nnns1 | 4.767